Geometry (calculated, gas phase, Å, at the energy minimum)

35
C13H20N2
H -0.6663 -1.3894 0.7584
H 4.8874 -1.9443 -1.3220
C -0.7185 1.2102 1.4701
C 2.9818 -2.7330 -0.7183
H 0.6544 0.5319 0.1338
H -2.4970 1.7822 2.5204
C 3.8155 -1.8076 -1.3390
H -2.5304 2.1127 0.7924
N -0.3725 3.4796 0.6051
H -2.7087 -0.6419 2.1056
C 0.0298 2.5245 1.6326
H 3.4050 -3.5925 -0.2175
C 1.6036 -2.5575 -0.7459
H -2.9205 -1.5337 -0.1841
H -4.0175 0.1928 1.2855
H -0.9613 -2.2091 -1.5461
C 3.2603 -0.7102 -1.9860
H 1.4491 0.3159 -2.5174
H -0.2069 2.9439 2.6122
H -0.4099 0.5488 2.2974
C 1.0327 -1.4592 -1.3926
H 0.2082 4.3055 0.6415
H -0.7528 -0.5713 -2.1689
C -2.2295 1.3799 1.5414
C -2.9359 0.0534 1.2916
N -0.3558 0.6243 0.1786
C -0.4572 -1.2561 -1.3721
C -0.9539 -0.6873 -0.0448
H -0.2434 3.0541 -0.3041
C -2.4681 -0.5526 -0.0257
H 0.9593 -3.2836 -0.2657
H 1.1067 2.3049 1.6259
H 3.9001 0.0112 -2.4745
H -2.7669 0.0924 -0.8568
C 1.8788 -0.5391 -2.0110
SMILES: NC[C@H]1CCC[C@@H](Cc2ccccc2)N1